# Electron affinities of radicals (calculated, gas phase, 298.15 K, from a machine-learned potential, ±0.5 kcal/mol)

radical: anion, electron affinity (kcal/mol)
- ClC1=CC=N[N]1: Clc1ccn[n-]1, 74.3
- COC[CH]C(=O)NCC1CO1: COC[CH-]C(=O)NCC1CO1, 44.3
- COCCC(=O)[N]CC1CO1: COCCC(=O)[N-]CC1CO1, 68.7
- [O]CC(CO)CCc1ccccc1: [O-]CC(CO)CCc1ccccc1, 61.8
- [O]CC1CCN(CO)C1: [O-]CC1CCN(CO)C1, 48.8
- [O]CN1CCC(CO)C1: [O-]CN1CCC(CO)C1, 55.7